**Enthalpies of isomers of C22H27Cl, computed (gas phase, 298.15 K, ±1.4 kJ/mol)**

isomer: enthalpy above the lowest of these (kJ/mol)
- Clc1cccc2cccc(CC[C@@H]3CCCC[C@H]4CC[C@H]4C3)c12: 8
- Clc1cccc2cccc(CC[C@@H]3CCCC[C@@H]4CC[C@@H]4C3)c12: 2
- Clc1cccc2cccc(CC[C@@H]3CCCC[C@H]4CC[C@@H]4C3)c12: 0
- Clc1cccc2cccc(CC[C@@H]3CCCC[C@@H]4CC[C@H]4C3)c12: 0